## Isomers (calculated, gas phase, 298.15 K)

### C13H26BN3O6 (±0.3 kcal/mol)

isomer: relative enthalpy (kcal/mol)
C=CC[C@](C)(COCO)[C@@]1(B(O)O/C=C/OC)CN[C@H](NN)O1: 0.0
C=CC[C@](C)(COCO)[C@]1(B(O)O/C=C/OC)CN[C@H](NN)O1: 0.0
C=CC[C@](C)(COCO)[C@@]1(B(O)O/C=C/OC)CN[C@@H](NN)O1: 2.4
C=CC[C@](C)(COCO)[C@]1(B(O)O/C=C/OC)CN[C@@H](NN)O1: 2.8

### C10H11NO3 (±0.2 kcal/mol)

COC(=O)[C@H](O)/C=C/c1ccncc1: 0.0
COC(=O)[C@H](O)/C=C\c1ccncc1: 2.8

### C6H8N2O2 (±0.5 kcal/mol)

CC(=O)[C@H](C#N)CC(N)=O: 0.0
N#CCC[C@H](C=O)C(N)=O: 5.6
N#C[C@H](C[C@@H]1CO1)C(N)=O: 29.8
N#C[C@H](C[N+](=O)[O-])C1CC1: 95.8
N#C[C@H](CC1CC1)[N+](=O)[O-]: 100.0

### C9H16O (±0.2 kcal/mol)

C1COCC[C@H]2CC[C@@H]2C1: 0.0
C1COCC[C@H]2CC[C@H]2C1: 1.0

### C13H15NO2 (±0.3 kcal/mol)

CC(=O)C/C=N\C(=O)Cc1ccc(C)cc1: 0.0
CC(=O)C/C=N/C(=O)Cc1ccc(C)cc1: 1.1

### C16H27N2O4PS (±0.3 kcal/mol)

CS[C@H](C=O)[P@](C)[C@H]1CCC[C@]2(C(C)=O)CCC[C@](N)([N+](=O)[O-])[C@H]12: 0.0
CS[C@H](C=O)[P@](C)[C@@H]1CCC[C@]2(C(C)=O)CCC[C@@](N)([N+](=O)[O-])[C@@H]12: 1.0
CS[C@H](C=O)[P@](C)[C@H]1CCC[C@@]2(C(C)=O)CCC[C@@](N)([N+](=O)[O-])[C@@H]12: 2.7
CS[C@H](C=O)[P@](C)[C@@H]1CCC[C@@]2(C(C)=O)CCC[C@@](N)([N+](=O)[O-])[C@@H]12: 4.3